**Computed enthalpies of isomers (gas phase, 298.15 K, from a machine-learned potential, ±0.009 eV)**

C11H16O2S

isomer: ΔH relative to the lowest isomer listed (eV)
- C=C[C@@H](C#CC)C[C@H](C=C)S(C)(=O)=O: 0.000
- C=C[C@@H](C#CC)C[C@@H](C=C)S(C)(=O)=O: 0.067

C6H15N2OP

- CN(C)C/C(=N\O)P(C)C: 0.000
- CN(C)C/C(=N/O)P(C)C: 0.010

C17H32BF2NO2Si

- C[C@@H]([C@@H]1CC[C@@H]([Si](C)(C)[C@@H](C)B(O)O)[C@H]1C#N)C(F)(F)C(C)(C)C: 0.000
- C[C@@H]([C@@H]1CC[C@@H]([Si](C)(C)[C@@H](C)B(O)O)[C@@H]1C#N)C(F)(F)C(C)(C)C: 0.063
- C[C@@H]([C@@H]1CC[C@H]([Si](C)(C)[C@@H](C)B(O)O)[C@@H]1C#N)C(F)(F)C(C)(C)C: 0.068
- C[C@@H]([C@H]1CC[C@@H]([Si](C)(C)[C@@H](C)B(O)O)[C@@H]1C#N)C(F)(F)C(C)(C)C: 0.080

C8H14O3S

- CS[C@@H]1CCC[C@@H](OC(C)=O)O1: 0.000
- CS[C@@H]1CCC[C@H](OC(C)=O)O1: 0.059

C5H10FNO

- C/N=C(\CCF)OC: 0.000
- C/N=C(/CCF)OC: 0.128

C8H12N2O

- C#C[C@@H]1N[C@H]2CCN[C@H]2CO1: 0.000
- C#C[C@@H]1N[C@@H]2CCN[C@@H]2CO1: 0.107
- C#C[C@@H]1N[C@@H]2CCN[C@H]2CO1: 0.172
- C#C[C@@H]1N[C@H]2CCN[C@@H]2CO1: 0.399